Electron affinities of radicals (computed, gas phase, 298.15 K, ±0.02 eV)

{"radical": "[CH2]C(=O)OCOCF", "anion": "[CH2-]C(=O)OCOCF", "electron_affinity_ev": 2.193}